**Calculated tautomers (isolated molecules, 298.15 K, from a machine-learned potential, ±0.4 kcal/mol)**

tautomer A	tautomer B	ΔH (A to B) (kcal/mol)	ΔG (A to B) (kcal/mol)	B at equilibrium (%)
C#CCC(=O)CC1CO1	C#CC=C(O)CC1CO1	2.6	2.8	<1
C#CCC(=O)CC1CO1	C#CCC(O)=CC1CO1	5.0	5.4	<1